**Computed tautomers (gas phase, 298.15 K, from a machine-learned potential, ±0.7 kcal/mol)**

tautomer A: tautomer B | ΔH (A to B) (kcal/mol) | ΔG (A to B) (kcal/mol)
C=C(O)OC(O)=C(O)Cc1ccc(F)cc1: CC(=O)OC(O)C(=O)Cc1ccc(F)cc1 | -36.6 | -37.1
CC(=O)OC(=O)C(O)Cc1ccc(F)cc1: CC(=O)OC(O)C(=O)Cc1ccc(F)cc1 | 4.0 | 4.0
C=C(O)OC(O)C(O)=Cc1ccc(F)cc1: CC(=O)OC(O)C(=O)Cc1ccc(F)cc1 | -33.6 | -34.0
CC(=O)OC(O)=C(O)Cc1ccc(F)cc1: CC(=O)OC(O)C(=O)Cc1ccc(F)cc1 | -11.0 | -11.0